## Computed deprotonation enthalpies (gas phase, 298.15 K, machine-learned potential, ±0.5 kcal/mol)

### N=C(O)CN

ion formed: atom; deprotonation enthalpy (kcal/mol)
N=C([O-])CN: O; 346.9

### c1n[nH]c2c1NCC2

c1n[n-]c2c1NCC2: N; 354.7
c1n[nH]c2c1[N-]CC2: N; 372.6

### O=S(=O)(O)OCF

O=S(=O)([O-])OCF: O; 307.2

### CC1CCCC(O)C1

CC1CCCC([O-])C1: O; 374.2

### O=C(CO)NCC1CC1

O=C(CO)[N-]CC1CC1: N; 349.4
O=C(C[O-])NCC1CC1: O; 359.2
O=C([CH-]O)NCC1CC1: C; 374.7

### CC(=O)C1COC(=O)C1

[CH2-]C(=O)C1COC(=O)C1: C; 350.8
CC(=O)[C-]1COC(=O)C1: C; 351.9
CC(=O)C1[CH-]C(=O)OC1: C; 357.2

### CC(=O)CNCN

CC(=O)[CH-]NCN: C; 359.0
[CH2-]C(=O)CNCN: C; 362.2
CC(=O)C[N-]CN: N; 378.5
CC(=O)CNC[NH-]: N; 386.8

### C=CCNC=CCl

C=CC[N-]C=CCl: N; 361.8

### CC(C)CC=NCCO

CC(C)CC=NCC[O-]: O; 373.2